Conformers of NCCO[C@@H]1ON[C@@H]2CC[C@H](NN)S[C@@H]12 (computed, isolated molecules, atoms numbered as in the SMILES, hydrogens last, machine-learned potential, ±0.4 kJ/mol)

| conformer | shape | relative energy (kJ/mol) |
| --- | --- | --- |
| 1 | H16-N1-C2-C3 168°; N1-C2-C3-O4 179°; C2-C3-O4-C5 -177°; C3-O4-C5-O6 -67°; C10-C11-N12-N13 166°; N7 on C8 equatorial; N12 on C11 axial; C5 on C15 equatorial | 0.00 |
| 2 | H16-N1-C2-C3 170°; N1-C2-C3-O4 -180°; C2-C3-O4-C5 -88°; C3-O4-C5-O6 -71°; C10-C11-N12-N13 71°; N7 on C8 equatorial; N12 on C11 axial; C5 on C15 equatorial | 5.88 |
| 3 | H16-N1-C2-C3 74°; N1-C2-C3-O4 72°; C2-C3-O4-C5 -169°; C3-O4-C5-O6 -66°; C10-C11-N12-N13 69°; N7 on C8 equatorial; N12 on C11 axial; C5 on C15 equatorial | 6.37 |
| 4 | H16-N1-C2-C3 -56°; N1-C2-C3-O4 62°; C2-C3-O4-C5 -176°; C3-O4-C5-O6 -170°; C10-C11-N12-N13 68°; N7 on C8 equatorial; N12 on C11 axial; C5 on C15 equatorial | 8.69 |
| 5 | H16-N1-C2-C3 -62°; N1-C2-C3-O4 -62°; C2-C3-O4-C5 175°; C3-O4-C5-O6 50°; C10-C11-N12-N13 -76°; N7 on C8 equatorial; N12 on C11 axial; C5 on C15 equatorial | 13.19 |